Calculated effects of one substituent (gas phase, 298.15 K, ±3 kJ/mol)

Bond dissociation enthalpy:

substituent,molecule,product,bond dissociation enthalpy (kJ/mol)
chloro,O=C(NC(Cl)C(=O)O)c1ccccc1,O=C(NC(Cl)C(=O)O)c1[c]cccc1 + [H],464.5
methylthio,CSC(NC(=O)c1ccccc1)C(=O)O,CSC(NC(=O)c1[c]cccc1)C(=O)O + [H],465.1
ethyl,CCC(NC(=O)c1ccccc1)C(=O)O,CCC(NC(=O)c1[c]cccc1)C(=O)O + [H],465.1
ethynyl,C#CC(NC(=O)c1ccccc1)C(=O)O,C#CC(NC(=O)c1[c]cccc1)C(=O)O + [H],465.5
acetamido,CC(=O)NC(NC(=O)c1ccccc1)C(=O)O,CC(=O)NC(NC(=O)c1[c]cccc1)C(=O)O + [H],465.7
trifluoromethyl,O=C(NC(C(=O)O)C(F)(F)F)c1ccccc1,O=C(NC(C(=O)O)C(F)(F)F)c1[c]cccc1 + [H],465.9
hydroxy,O=C(NC(O)C(=O)O)c1ccccc1,O=C(NC(O)C(=O)O)c1[c]cccc1 + [H],466.0
amino,NC(NC(=O)c1ccccc1)C(=O)O,NC(NC(=O)c1[c]cccc1)C(=O)O + [H],466.3
methoxy,COC(NC(=O)c1ccccc1)C(=O)O,COC(NC(=O)c1[c]cccc1)C(=O)O + [H],466.5
acetyl,CC(=O)C(NC(=O)c1ccccc1)C(=O)O,CC(=O)C(NC(=O)c1[c]cccc1)C(=O)O + [H],467.0
mercapto,O=C(NC(S)C(=O)O)c1ccccc1,O=C(NC(S)C(=O)O)c1[c]cccc1 + [H],473.7
hydroxymethyl,O=C(NC(CO)C(=O)O)c1ccccc1,O=C(NC(CO)C(=O)O)c1[c]cccc1 + [H],477.4

substituent,molecule,product,bond dissociation enthalpy (kJ/mol)
trifluoromethyl,CS(=O)(=O)CCCCC(F)(F)F,[CH2]S(C)(=O)=O + [CH2]CCC(F)(F)F,387.6
H,CCCCS(C)(=O)=O,[CH2]CC + [CH2]S(C)(=O)=O,388.0
vinyl,C=CCCCCS(C)(=O)=O,[CH2]CCC=C + [CH2]S(C)(=O)=O,389.5
amino,CS(=O)(=O)CCCCN,[CH2]S(C)(=O)=O + [CH2]CCN,390.2
methoxy,COCCCCS(C)(=O)=O,[CH2]CCOC + [CH2]S(C)(=O)=O,390.3
formyl,CS(=O)(=O)CCCCC=O,[CH2]S(C)(=O)=O + [CH2]CCC=O,390.7
ethynyl,C#CCCCCS(C)(=O)=O,C#CCC[CH2] + [CH2]S(C)(=O)=O,390.8
peroxycarboxy,CS(=O)(=O)CCCCC(=O)OO,[CH2]S(C)(=O)=O + [CH2]CCC(=O)OO,391.7
dimethylamino,CN(C)CCCCS(C)(=O)=O,[CH2]CCN(C)C + [CH2]S(C)(=O)=O,391.8
methylthio,CSCCCCS(C)(=O)=O,[CH2]CCSC + [CH2]S(C)(=O)=O,392.4
acetyl,CC(=O)CCCCS(C)(=O)=O,[CH2]CCC(C)=O + [CH2]S(C)(=O)=O,395.1
sulfooxy,CS(=O)(=O)CCCCOS(=O)(=O)O,[CH2]S(C)(=O)=O + [CH2]CCOS(=O)(=O)O,416.5

Hydrogenation of the C=N bond with [H][H]:

substituent,molecule,product,reaction enthalpy (kJ/mol)
chloro,N=C(CCl)c1ccccc1,NC(CCl)c1ccccc1,-92.4
propynyl,CC#CCC(=N)c1ccccc1,CC#CCC(N)c1ccccc1,-83.4
ethyl,CCCC(=N)c1ccccc1,CCCC(N)c1ccccc1,-83.0
methylthio,CSCC(=N)c1ccccc1,CSCC(N)c1ccccc1,-80.9
H,CC(=N)c1ccccc1,CC(N)c1ccccc1,-79.2
dihydroxyboryl,N=C(CB(O)O)c1ccccc1,NC(CB(O)O)c1ccccc1,-74.5